Calculated binding of pairs of molecules (isolated molecules, best geometry found, against the relaxed molecules far apart, machine-learned potential, ±0.4 kJ/mol)

pair: binding energy (kJ/mol); closest contact
C1CCOC1 with ClC(Cl)Cl: 27; O···H 2.07 Å

18
C1CCOC1 and ClC(Cl)Cl, binding energy 27 kJ/mol
C -0.5659 -0.2520 1.9099
C 0.7011 -0.9131 1.3748
C 0.2181 -1.4561 0.0394
O -0.7893 -0.5436 -0.4186
C -1.1482 0.3515 0.6427
H -0.3753 0.4954 2.6765
H -1.2425 -1.0039 2.3165
H 1.4784 -0.1656 1.2181
H 1.0913 -1.6935 2.0240
H 1.0033 -1.5094 -0.7139
H -0.2301 -2.4457 0.1518
H -0.7149 1.3355 0.4423
H -2.2324 0.4420 0.6591
Cl -0.4972 2.8392 -2.4590
C 0.4954 1.3846 -2.4291
Cl 1.8944 1.6133 -1.3750
Cl 1.0094 0.9426 -4.0520
H -0.0957 0.5791 -2.0076